Calculated positions (Å), a relaxed molecule. Atoms in the order of the SMILES, hydrogens last

C1: at (1.370, -1.424, 4.730)
C2: at (0.915, -0.761, 3.831)
C3: at (0.339, 0.018, 2.736)
C4: at (-1.137, 0.341, 2.996)
C5: at (-1.724, 1.143, 1.841)
C6: at (-1.559, 0.410, 0.514)
C7: at (-0.098, 0.095, 0.275)
O8: at (0.045, -0.684, -0.938)
P9: at (0.383, 0.070, -2.272)
O10: at (-0.359, 1.304, -2.515)
O11: at (1.945, 0.227, -2.189)
C12: at (2.593, 1.060, -3.161)
O13: at (0.206, -1.051, -3.360)
C14: at (-1.116, -1.304, -3.852)
C15: at (0.504, -0.718, 1.401)
H16: at (1.776, -2.001, 5.523)
H17: at (0.887, 0.965, 2.674)
H18: at (-1.230, 0.886, 3.935)
H19: at (-1.682, -0.599, 3.113)
H20: at (-1.225, 2.114, 1.782)
H21: at (-2.780, 1.346, 2.025)
H22: at (-1.938, 1.004, -0.317)
H23: at (-2.113, -0.533, 0.535)
H24: at (0.460, 1.029, 0.157)
H25: at (2.594, 0.564, -4.130)
H26: at (3.613, 1.196, -2.816)
H27: at (2.085, 2.018, -3.233)
H28: at (-1.568, -0.380, -4.203)
H29: at (-1.728, -1.744, -3.067)
H30: at (-1.009, -2.007, -4.672)
H31: at (1.558, -0.910, 1.199)
H32: at (-0.005, -1.683, 1.453)

SMILES: C#C[C@@H]1CCC[C@H](OP(=O)(OC)OC)C1